# Isomers of C5H9BrClN3O2, computed (gas phase, 298.15 K, from a machine-learned potential, ±0.9 kJ/mol)

isomer	ΔH relative to the lowest isomer listed (kJ/mol)
COC(=O)[C@@]1(Cl)N[C@@]1(Br)N(C)N	5.2
COC(=O)[C@@]1(Cl)N[C@]1(Br)N(C)N	0.0